# Bond strengths, calculated (isolated molecules, 298.15 K, ±1.9 kJ/mol)

## CC(=O)NC1C=CC1

| bond | radicals formed | bond dissociation enthalpy (kJ/mol) |
| --- | --- | --- |
| C-H | CC(=O)N[C]1C=CC1 + hydrogen atom, [H] | 363.3 |
| C-N | CC([NH])=O + [CH]1C=CC1 | 366.1 |
| C-C | methyl radical, [CH3] + O=[C]NC1C=CC1 | 368.2 |
| C-H | CC(=O)NC1[CH]C=C1 + hydrogen atom, [H] | 380.6 |
| C-N | acetyl radical, C[C]=O + [NH]C1C=CC1 | 401.3 |
| C-H | [CH2]C(=O)NC1C=CC1 + hydrogen atom, [H] | 411.6 |
| N-H | CC(=O)[N]C1C=CC1 + hydrogen atom, [H] | 448.0 |
| C-H | CC(=O)NC1[C]=CC1 + hydrogen atom, [H] | 467.4 |
| C-H | CC(=O)NC1C=[C]C1 + hydrogen atom, [H] | 467.8 |

## CC(C)(C)C1=CCC1

| bond | radicals formed | bond dissociation enthalpy (kJ/mol) |
| --- | --- | --- |
| C-C | methyl radical, [CH3] + C[C](C)C1=CCC1 | 303.8 |
| C-H | CC(C)(C)C1=C[CH]C1 + hydrogen atom, [H] | 383.2 |
| C-H | CC(C)(C)C1=CC[CH]1 + hydrogen atom, [H] | 384.4 |
| C-C | tert-butyl radical, C[C](C)C + [C]1=CCC1 | 424.5 |
| C-H | [CH2]C(C)(C)C1=CCC1 + hydrogen atom, [H] | 428.3 |
| C-H | CC(C)(C)C1=[C]CC1 + hydrogen atom, [H] | 466.5 |